## Computed reaction thermochemistry (isolated molecules, 298.15 K, machine-learned potential, ±3 kJ/mol)

| reaction | type | ΔH (kJ/mol) |
| --- | --- | --- |
| CCCOCC(C)(C)C + C ⇌ CCC + COCC(C)(C)C | exchange of groups with methane | 24.9 |
| COP(=O)(O)OCC(C)(C)C + ClCl ⇌ COP(=O)(O)OCC(C)(C)CCl + Cl | chlorination of a saturated carbon | -118.6 |
| O=C1CC(F)CN1S + ClCl ⇌ O=C1CC(F)C(Cl)N1S + Cl | chlorination of a saturated carbon | -129.6 |
| CCC(S)NC(=O)c1ccccc1 + ClCl ⇌ CCC(S)(Cl)NC(=O)c1ccccc1 + Cl | chlorination of a saturated carbon | -112.7 |